Conformers of C#C[C@H]1N[C@H]2NC[C@]3(F)CCN[C@]23[C@H](C)N1, calculated (gas phase, atoms numbered as in the SMILES, hydrogens last, ±0.4 kJ/mol)

{"conformer": "1", "shape": "differs in other angles", "relative_energy_kj_per_mol": 0.0}
{"conformer": "2", "shape": "C2 on C3 axial; N6 on C5 axial; N12 on C13 axial; C8 on C13 equatorial; C15 on C14 equatorial", "relative_energy_kj_per_mol": 0.7}
{"conformer": "3", "shape": "C2 on C3 equatorial; N6 on C5 equatorial; N12 on C13 equatorial; C8 on C13 axial; C15 on C14 axial", "relative_energy_kj_per_mol": 7.5}
{"conformer": "4", "shape": "differs in other angles", "relative_energy_kj_per_mol": 14.2}
{"conformer": "5", "shape": "C2 on C3 equatorial; N6 on C5 equatorial; N12 on C13 equatorial; C8 on C13 axial; C15 on C14 axial", "relative_energy_kj_per_mol": 16.1}